Computed positions (Å), displacements from the relaxed shape (Å), forces (eV/Å, ±0.009) and work on the way back, half of force times distance (eV), distorted molecules. Atoms in the order of the SMILES, hydrogens last

O=[N+]([O-])OC1CCCCC1

atom x y z dx dy dz Fx Fy Fz work
O1 -2.175 -3.595 -0.020 -0.053 0.083 -0.208 0.591 2.920 -0.030 -0.109
N2 -1.875 -2.417 0.250 0.068 0.093 -0.136 -6.980 -3.273 2.812 0.581
O3 -2.767 -1.530 0.806 -0.026 0.131 0.102 3.638 -3.214 -2.695 0.395
O4 -0.575 -2.185 0.299 0.031 -0.053 0.071 -1.324 -2.990 -0.145 -0.054
C5 -0.512 -0.898 0.426 -0.151 -0.190 0.062 8.465 7.182 -2.229 1.390
C6 1.156 -0.684 0.671 0.027 -0.085 0.044 -2.627 4.914 -9.244 0.448
C7 1.474 0.910 0.631 -0.049 0.039 -0.116 4.270 -2.383 7.294 0.574
C8 1.160 1.791 -0.450 0.039 0.136 0.048 -0.764 -2.990 -3.328 0.298
C9 -0.279 1.459 -0.699 0.093 -0.050 0.074 -5.964 1.912 -1.806 0.392
C10 -0.743 -0.085 -0.859 0.025 -0.124 0.033 -4.743 3.176 2.320 0.218
H11 -0.909 -0.335 1.189 0.015 0.012 -0.036 -1.460 -0.001 2.219 0.051
H12 1.790 -1.038 -0.250 0.122 0.024 -0.047 -1.564 -0.116 1.511 0.132
H13 1.486 -1.102 1.457 0.105 0.046 -0.077 2.216 -2.811 5.913 0.176
H14 2.613 1.006 1.114 0.016 0.057 0.196 -2.038 -0.392 -2.035 0.227
H15 1.096 1.212 1.635 0.065 -0.095 0.013 -0.893 0.521 -0.799 0.059
H16 1.366 2.810 -0.393 -0.017 0.103 -0.010 0.239 1.596 0.697 -0.077
H17 1.716 1.415 -1.367 0.033 0.137 -0.010 -0.435 0.502 0.763 -0.023
H18 -0.741 2.115 -1.764 -0.093 0.077 -0.079 1.382 -2.095 3.025 0.264
H19 -1.083 1.839 0.143 -0.146 -0.130 0.100 2.384 -0.425 -1.669 0.230
H20 -0.256 -0.438 -1.658 -0.004 -0.021 0.083 1.646 -1.910 -3.020 0.109
H21 -2.037 -0.046 -1.088 -0.197 0.014 -0.032 3.961 -0.125 0.446 0.398

Sum of the work: 5.680 eV. Energy above the relaxed shape: 5.939 eV

CS/C=C\N(C)CCC#N

atom x y z dx dy dz Fx Fy Fz work
C1 -1.083 3.312 -0.078 0.000 0.000 0.000 0.002 -0.035 -0.012 0.000
S2 0.456 2.373 0.001 0.000 0.000 0.000 -0.010 0.035 -0.007 0.000
C3 0.166 1.249 -1.314 0.000 0.000 0.000 -0.025 0.034 -0.045 0.000
C4 0.426 -0.074 -1.390 0.000 0.000 0.000 0.035 -0.102 -0.028 0.000
N5 0.943 -0.971 -0.487 0.000 0.000 0.000 0.217 0.890 0.396 0.000
C6 0.907 -2.376 -0.864 0.000 0.000 0.000 0.007 0.075 0.264 0.000
C7 1.023 -0.598 0.937 0.041 0.075 0.013 -2.482 -5.509 -0.762 0.262
C8 -0.398 -0.542 1.585 0.000 0.000 0.000 0.525 0.555 -0.008 0.000
C9 -1.139 -1.802 1.598 0.000 0.000 0.000 0.330 0.009 -0.126 0.000
N10 -1.704 -2.811 1.597 0.000 0.000 0.000 -0.021 0.032 0.015 0.000
H11 -1.007 4.112 0.653 0.000 0.000 0.000 0.003 0.019 0.018 0.000
H12 -1.206 3.745 -1.068 0.000 0.000 0.000 -0.001 -0.008 0.003 0.000
H13 -1.936 2.680 0.158 0.000 0.000 0.000 0.008 0.006 -0.003 0.000
H14 -0.186 1.711 -2.228 0.000 0.000 0.000 0.013 -0.006 0.018 0.000
H15 0.238 -0.524 -2.357 0.000 0.000 0.000 -0.024 0.002 -0.025 0.000
H16 1.647 -2.918 -0.278 0.000 0.000 0.000 0.011 -0.021 0.011 0.000
H17 1.173 -2.469 -1.913 0.000 0.000 0.000 0.012 0.024 -0.011 0.000
H18 -0.068 -2.840 -0.702 0.000 0.000 0.000 -0.005 -0.003 0.004 0.000
H19 1.551 -1.460 1.416 0.000 0.000 0.000 -0.116 0.932 -0.208 0.000
H20 1.502 0.270 1.082 0.000 0.000 0.000 1.694 3.068 0.422 0.000
H21 -0.982 0.208 1.052 0.000 0.000 0.000 -0.056 -0.009 0.035 0.000
H22 -0.280 -0.197 2.612 0.000 0.000 0.000 -0.117 0.013 0.050 0.000

Sum of the work: 0.262 eV. Energy above the relaxed shape: 0.248 eV

CCC1=C[C@H]1[Si](C)(C)C

atom x y z dx dy dz Fx Fy Fz work
C1 -0.721 -1.423 -3.361 0.000 0.000 0.000 0.075 -0.004 0.028 0.000
C2 -1.223 -1.042 -1.975 0.000 0.000 0.000 -0.148 0.105 0.279 0.000
C3 -0.191 -1.209 -0.933 0.000 0.000 0.000 -35.015 8.729 -16.973 0.000
C4 0.704 -1.431 -0.495 -0.296 0.109 0.068 43.684 -13.103 8.156 6.902
C5 0.081 -1.044 0.559 0.000 0.000 0.000 -4.834 2.932 7.634 0.000
Si6 0.297 0.641 1.321 0.000 0.000 0.000 -0.182 0.064 0.100 0.000
C7 1.423 0.534 2.811 0.000 0.000 0.000 0.026 -0.028 -0.007 0.000
C8 1.045 1.777 0.038 0.000 0.000 0.000 0.024 -0.034 -0.021 0.000
C9 -1.365 1.310 1.863 0.000 0.000 0.000 0.027 0.042 0.021 0.000
H10 -0.397 -2.462 -3.379 0.000 0.000 0.000 0.006 -0.015 -0.021 0.000
H11 -1.503 -1.294 -4.107 0.000 0.000 0.000 0.008 0.001 0.024 0.000
H12 0.128 -0.802 -3.644 0.000 0.000 0.000 0.007 -0.005 -0.022 0.000
H13 -2.093 -1.644 -1.699 0.000 0.000 0.000 0.046 0.020 -0.043 0.000
H14 -1.564 -0.003 -1.959 0.000 0.000 0.000 0.012 -0.049 -0.043 0.000
H15 1.985 -1.903 -0.788 0.000 0.000 0.000 -3.624 1.323 0.768 0.000
H16 -0.341 -1.820 1.204 0.000 0.000 0.000 -0.078 0.030 0.132 0.000
H17 2.409 0.159 2.531 0.000 0.000 0.000 -0.007 0.002 0.005 0.000
H18 1.012 -0.142 3.562 0.000 0.000 0.000 0.001 0.002 0.004 0.000
H19 1.556 1.510 3.280 0.000 0.000 0.000 -0.010 0.000 -0.005 0.000
H20 0.405 1.859 -0.842 0.000 0.000 0.000 -0.014 0.013 -0.015 0.000
H21 1.187 2.781 0.443 0.000 0.000 0.000 -0.008 -0.024 -0.010 0.000
H22 2.017 1.409 -0.295 0.000 0.000 0.000 0.002 0.006 0.002 0.000
H23 -1.839 0.642 2.584 0.000 0.000 0.000 0.005 0.001 -0.007 0.000
H24 -1.266 2.290 2.334 0.000 0.000 0.000 -0.013 -0.003 0.007 0.000
H25 -2.041 1.414 1.013 0.000 0.000 0.000 0.008 -0.008 0.005 0.000

Sum of the work: 6.902 eV. Energy above the relaxed shape: 6.069 eV

OCC/N=C\C=C\CCl

atom x y z dx dy dz Fx Fy Fz work
O1 -0.024 1.682 3.530 0.000 0.000 0.000 0.004 0.008 0.000 0.000
C2 1.091 1.355 2.729 0.000 0.000 0.000 0.000 -0.031 0.005 0.000
C3 0.674 0.488 1.558 0.000 0.000 0.000 0.022 -0.002 -0.040 0.000
N4 -0.347 1.214 0.809 0.000 0.000 0.000 -0.017 -0.012 -0.014 0.000
C5 -0.756 0.751 -0.307 0.000 0.000 0.000 -0.063 0.052 -0.041 0.000
C6 -0.330 -0.478 -0.975 0.000 0.000 0.000 -4.437 3.711 -2.848 0.000
C7 -0.850 -0.839 -2.154 0.000 0.000 0.000 -0.098 0.143 -0.020 0.000
C8 -0.468 -2.081 -2.873 0.000 0.000 0.000 -0.006 -0.016 0.016 0.000
Cl9 0.274 -1.677 -4.454 0.000 0.000 0.000 0.005 0.002 0.002 0.000
H10 -0.681 2.038 2.924 0.000 0.000 0.000 -0.005 -0.001 -0.005 0.000
H11 1.796 0.823 3.365 0.000 0.000 0.000 0.001 0.003 -0.004 0.000
H12 1.580 2.258 2.352 0.000 0.000 0.000 0.001 0.006 -0.002 0.000
H13 1.544 0.256 0.935 0.000 0.000 0.000 -0.015 -0.001 0.002 0.000
H14 0.257 -0.449 1.935 0.000 0.000 0.000 -0.008 -0.010 0.008 0.000
H15 -1.516 1.330 -0.828 0.000 0.000 0.000 -0.019 0.027 0.001 0.000
H16 0.326 -1.028 -0.557 -0.088 0.077 -0.057 4.614 -3.855 2.953 0.436
H17 -1.587 -0.205 -2.635 0.000 0.000 0.000 0.001 -0.017 -0.018 0.000
H18 -1.334 -2.697 -3.100 0.000 0.000 0.000 0.002 0.000 0.006 0.000
H19 0.258 -2.663 -2.315 0.000 0.000 0.000 0.018 -0.010 -0.003 0.000

Sum of the work: 0.436 eV. Energy above the relaxed shape: 0.385 eV